Isomers (calculated, isolated molecules, 298.15 K):

C4H8N2O3 (±0.8 kJ/mol)

| isomer | enthalpy above the lowest of these (kJ/mol) |
| --- | --- |
| CC(=O)NC/C(O)=N\O | 14 |
| CC(=O)NC/C(O)=N/O | 0 |

C8H9F2N (±2 kJ/mol)

| isomer | enthalpy above the lowest of these (kJ/mol) |
| --- | --- |
| NCc1ccc(C(F)F)cc1 | 27 |
| N#CC/C=C(/C(F)F)C1CC1 | 185 |
| N[C@H](c1ccccc1)C(F)F | 11 |
| FCC[C@H](F)c1ccncc1 | 52 |
| C=C(C)c1ccc(C(F)F)[nH]1 | 65 |
| CCc1cnccc1C(F)F | 31 |
| Cc1ccncc1C(C)(F)F | 0 |
| N#CC[C@H]1C[C@@H]1/C=C/C(F)F | 175 |

C15H25FN4O (±1.3 kJ/mol)

| isomer | enthalpy above the lowest of these (kJ/mol) |
| --- | --- |
| C=C[C@]12C[C@](F)(C#N)C[C@H]1[C@H](C)[C@H](CCO)CN[C@@H]2NN | 0 |
| C=C[C@]12C[C@](F)(C#N)C[C@H]1[C@H](C)[C@@H](CCO)CN[C@@H]2NN | 7 |
| C=C[C@]12C[C@](F)(C#N)C[C@@H]1[C@H](C)[C@H](CCO)CN[C@H]2NN | 16 |
| C=C[C@]12C[C@](F)(C#N)C[C@H]1[C@@H](C)[C@@H](CCO)CN[C@@H]2NN | 7 |

C7H11FO (±0.8 kJ/mol)

| isomer | enthalpy above the lowest of these (kJ/mol) |
| --- | --- |
| C=C[C@H]1CC[C@@H](F)CO1 | 0 |
| C=C[C@H]1CC[C@H](F)CO1 | 8 |

C13H12N6O3S (±4 kJ/mol)

| isomer | enthalpy above the lowest of these (kJ/mol) |
| --- | --- |
| O=C(Nc1nnc(CCc2ccncc2)o1)ONc1cscn1 | 87 |
| C[C@](C#N)(c1cncnn1)c1ncnc(/C=C\O)c1S(C)(=O)=O | 141 |
| O=C(Nc1nnc(NO)c2cc(CCO)ccc12)c1cnsn1 | 85 |
| C[C@H](c1csc(NC(=O)c2cocn2)n1)c1cnn(CC=O)n1 | 0 |
| CN(c1ccc(S(=O)(=O)Nc2nnon2)cc1)c1ccccn1 | 213 |

C2H5BBrNO2 (±0.7 kJ/mol)

| isomer | enthalpy above the lowest of these (kJ/mol) |
| --- | --- |
| OB(O)[C@H]1N[C@@H]1Br | 0 |
| OB(O)[C@H]1N[C@H]1Br | 2 |

C16H19N3O2 (±1.3 kJ/mol)

| isomer | enthalpy above the lowest of these (kJ/mol) |
| --- | --- |
| CC[C@H]1CC[C@H]1C(=O)Nc1nnc(OC)c2ccccc12 | 4 |
| CC[C@H]1CC[C@@H]1C(=O)Nc1nnc(OC)c2ccccc12 | 0 |

C8H12BNO4 (±1 kJ/mol)

| isomer | enthalpy above the lowest of these (kJ/mol) |
| --- | --- |
| O=C1NC(=O)[C@H](C2CCC2)[C@H]1B(O)O | 0 |
| O=C1NC(=O)[C@H](C2CCC2)[C@@H]1B(O)O | 12 |